**Calculated acidities of CC(C)C1CCC(=O)C(C(N)=O)C1 (isolated molecules, 298.15 K, ±2 kJ/mol)**

ion formed,atom,deprotonation enthalpy (kJ/mol)
CC(C)C1CCC(=O)[C-](C(N)=O)C1,C,1421.8
CC(C)C1C[CH-]C(=O)C(C(N)=O)C1,C,1471.1
CC(C)C1CCC(=O)C(C([NH-])=O)C1,N,1471.8